Calculated vibrations (isolated molecules, harmonic):

C1C[C@H]2CCNC[C@@]23CC[C@@H]3C1, C11H19N

Frequencies (harmonic, cm-1): 112, 159, 177, 245, 252, 302, 329, 355, 399, 442, 476, 485, 548, 556, 575, 606, 714, 764, 781, 829, 834, 860, 886, 898, 923, 942, 956, 984, 1009, 1014, 1026, 1039, 1071, 1100, 1113, 1144, 1154, 1166, 1170, 1178, 1191, 1204, 1214, 1227, 1246, 1266, 1274, 1289, 1303, 1312, 1333, 1344, 1350, 1356, 1358, 1392, 1413, 1446, 1484, 1486, 1487, 1491, 1502, 1507, 1510, 1514, 1520, 1525, 2929, 2935, 2949, 2995, 3032, 3033, 3039, 3047, 3063, 3068, 3072, 3077, 3080, 3084, 3084, 3099, 3128, 3143, 3543
Zero-point energy: 7.843 eV
Entropy at 298.15 K (vibrations below 60 cm^-1 counted as 60): 400.0 J/(mol K)
Rotational constants (GHz): 1.364, 0.937, 0.697

C1C[C@@H]2CCNC[C@@H]2CN1, C8H16N2

Frequencies (harmonic, cm-1): 150, 162, 214, 294, 321, 371, 383, 394, 456, 470, 534, 612, 636, 766, 805, 830, 861, 884, 899, 915, 942, 999, 1019, 1031, 1039, 1054, 1085, 1102, 1143, 1167, 1170, 1183, 1199, 1213, 1227, 1273, 1281, 1303, 1315, 1338, 1350, 1355, 1373, 1384, 1390, 1411, 1427, 1436, 1481, 1483, 1486, 1488, 1503, 1510, 1512, 1522, 2925, 2929, 2949, 2986, 3002, 3031, 3035, 3040, 3065, 3070, 3077, 3081, 3082, 3092, 3532, 3539
Zero-point energy: 6.608 eV
Entropy at 298.15 K (vibrations below 60 cm^-1 counted as 60): 370.4 J/(mol K)
Rotational constants (GHz): 2.338, 1.148, 0.930

C1C[C@H]2CCNC[C@@H]3CCC[C@H]3[C@@H]2C1, C13H23N

Frequencies (harmonic, cm-1): 62, 91, 115, 122, 162, 195, 229, 255, 292, 311, 350, 384, 404, 435, 484, 534, 555, 594, 622, 672, 768, 778, 800, 836, 849, 874, 885, 907, 930, 937, 946, 960, 963, 992, 1003, 1016, 1034, 1052, 1066, 1079, 1108, 1118, 1122, 1147, 1151, 1162, 1180, 1202, 1217, 1228, 1243, 1249, 1264, 1278, 1285, 1290, 1298, 1304, 1323, 1326, 1330, 1333, 1339, 1343, 1346, 1352, 1363, 1378, 1382, 1408, 1413, 1428, 1490, 1491, 1493, 1496, 1497, 1499, 1504, 1512, 1515, 1520, 2934, 2946, 2956, 3010, 3018, 3021, 3026, 3030, 3032, 3034, 3036, 3042, 3053, 3060, 3065, 3079, 3080, 3086, 3090, 3092, 3101, 3109, 3554
Zero-point energy: 9.418 eV
Entropy at 298.15 K (vibrations below 60 cm^-1 counted as 60): 457.8 J/(mol K)
Rotational constants (GHz): 0.935, 0.626, 0.415

C1C[C@H]2CCNCC[C@]23CCCN[C@@H]3C1, C13H24N2

Frequencies (harmonic, cm-1): 95, 120, 162, 175, 179, 217, 248, 283, 321, 347, 381, 384, 407, 414, 433, 440, 482, 504, 527, 578, 599, 663, 702, 772, 786, 813, 833, 842, 864, 880, 896, 901, 912, 941, 949, 982, 989, 1010, 1026, 1046, 1058, 1074, 1082, 1101, 1119, 1140, 1152, 1155, 1168, 1184, 1200, 1212, 1220, 1240, 1265, 1272, 1277, 1300, 1303, 1313, 1322, 1345, 1354, 1358, 1367, 1376, 1380, 1385, 1387, 1394, 1398, 1410, 1412, 1424, 1439, 1476, 1480, 1484, 1489, 1490, 1494, 1496, 1506, 1509, 1512, 1518, 1519, 2895, 2922, 2947, 2950, 3000, 3013, 3017, 3023, 3031, 3033, 3040, 3040, 3057, 3066, 3068, 3075, 3078, 3082, 3084, 3090, 3090, 3110, 3517, 3546
Zero-point energy: 9.946 eV
Entropy at 298.15 K (vibrations below 60 cm^-1 counted as 60): 452.0 J/(mol K)
Rotational constants (GHz): 0.882, 0.569, 0.474

C1C[C@H]2CCNCC[C@@]23CCCN[C@H]3C1, C13H24N2

Frequencies (harmonic, cm-1): 90, 120, 151, 161, 192, 205, 263, 273, 303, 336, 346, 375, 403, 412, 438, 447, 481, 508, 532, 567, 583, 614, 685, 740, 767, 779, 812, 858, 878, 883, 887, 902, 927, 948, 952, 992, 993, 1003, 1010, 1035, 1065, 1079, 1104, 1107, 1118, 1129, 1146, 1148, 1170, 1177, 1195, 1205, 1215, 1230, 1239, 1270, 1281, 1297, 1308, 1314, 1325, 1334, 1341, 1355, 1370, 1379, 1379, 1387, 1388, 1394, 1396, 1399, 1407, 1414, 1423, 1478, 1481, 1484, 1489, 1492, 1497, 1499, 1503, 1507, 1508, 1514, 1520, 2952, 2983, 2992, 3002, 3009, 3014, 3018, 3024, 3025, 3028, 3034, 3040, 3045, 3063, 3067, 3068, 3076, 3077, 3079, 3084, 3088, 3096, 3518, 3525
Zero-point energy: 9.932 eV
Entropy at 298.15 K (vibrations below 60 cm^-1 counted as 60): 455.9 J/(mol K)
Rotational constants (GHz): 0.857, 0.578, 0.429

C1C[C@H]2CCNCC[C@@]23CCCN[C@@H]3C1, C13H24N2

Frequencies (harmonic, cm-1): 101, 124, 159, 191, 202, 219, 224, 293, 304, 337, 353, 379, 401, 428, 443, 454, 483, 537, 548, 569, 589, 602, 688, 773, 786, 796, 809, 851, 870, 877, 898, 902, 932, 950, 954, 989, 990, 1009, 1024, 1063, 1077, 1089, 1092, 1107, 1119, 1132, 1151, 1159, 1177, 1188, 1194, 1205, 1217, 1227, 1251, 1264, 1277, 1288, 1298, 1306, 1319, 1333, 1344, 1351, 1360, 1369, 1374, 1375, 1380, 1389, 1399, 1408, 1421, 1433, 1435, 1478, 1483, 1485, 1488, 1492, 1497, 1506, 1508, 1509, 1515, 1517, 1520, 2897, 2926, 2941, 2963, 3014, 3019, 3024, 3030, 3034, 3041, 3044, 3046, 3060, 3066, 3070, 3076, 3077, 3079, 3086, 3095, 3105, 3109, 3515, 3550
Zero-point energy: 9.948 eV
Entropy at 298.15 K (vibrations below 60 cm^-1 counted as 60): 451.3 J/(mol K)
Rotational constants (GHz): 0.810, 0.601, 0.447